Electron affinities of radicals (calculated, isolated molecules, 298.15 K, ±0.6 kcal/mol)

radical: anion, electron affinity (kcal/mol)
CC(CF)CC[NH]: CC(CF)CC[NH-], 23.3
ClC1C[N]CCO1: ClC1C[N-]CCO1, 31.2
CN(CS(C)(=O)=O)C(=O)CC[NH]: CN(CS(C)(=O)=O)C(=O)CC[NH-], 41.6
[CH2]C(=O)OC(CCc1ccccc1)CC(C)=O: [CH2-]C(=O)OC(CCc1ccccc1)CC(C)=O, 49.6
[CH2]C(=O)CC(CCc1ccccc1)OC(C)=O: [CH2-]C(=O)CC(CCc1ccccc1)OC(C)=O, 50.5
CN([CH]S(C)(=O)=O)C(=O)CCN: CN([CH-]S(C)(=O)=O)C(=O)CCN, 53.8
CN(CS(C)(=O)=O)C(=O)[CH]CN: CN(CS(C)(=O)=O)C(=O)[CH-]CN, 54.1
[CH2]C(=O)Nc1nc(-c2ccccc2)c[nH]1: [CH2-]C(=O)Nc1nc(-c2ccccc2)c[nH]1, 54.6
CC(=O)[CH]C(CCc1ccccc1)OC(C)=O: CC(=O)[CH-]C(CCc1ccccc1)OC(C)=O, 54.7
[CH2]S(=O)(=O)CN(C)C(=O)CCN: [CH2-]S(=O)(=O)CN(C)C(=O)CCN, 58.7
[CH2]C(=O)Nc1nnc2nc(C(F)(F)F)c(OCC)nc2n1: [CH2-]C(=O)Nc1nnc2nc(C(F)(F)F)c(OCC)nc2n1, 59.9
CC(=O)NC1=NC(c2ccccc2)=C[N]1: CC(=O)Nc1nc(-c2ccccc2)c[n-]1, 63.2
CC(=O)[N]c1nc(-c2ccccc2)c[nH]1: CC(=O)[N-]c1nc(-c2ccccc2)c[nH]1, 66.4